**Geometry, computed (gas phase, Å, at the energy minimum)**

C[S@@](=O)C/C=N\O, C3H7NO2S

14
C3H7NO2S
C -0.067 1.737 -0.046
S -1.583 0.785 0.058
O -2.097 0.639 -1.323
C -0.818 -0.810 0.502
C 0.129 -1.276 -0.548
N 1.403 -1.299 -0.466
O 1.855 -0.828 0.778
H 0.588 1.294 -0.794
H 0.414 1.756 0.931
H -0.361 2.740 -0.346
H -0.341 -0.697 1.472
H -1.664 -1.491 0.580
H -0.261 -1.604 -1.501
H 2.804 -0.947 0.703

Rotational constants (GHz): 4.212, 1.433, 1.281

CC/C=C\C(=O)CC(C)=O, C8H12O2

22
C8H12O2
C 0.657 2.657 -1.706
C 0.457 2.669 -0.189
C -0.788 1.933 0.189
C -0.894 0.649 0.566
C 0.240 -0.287 0.697
O 1.325 -0.124 0.171
C -0.044 -1.548 1.503
C -0.746 -2.536 0.581
C 0.151 -3.386 -0.274
O -1.954 -2.590 0.530
H -0.207 3.078 -2.220
H 1.533 3.242 -1.980
H 0.801 1.636 -2.054
H 1.324 2.219 0.288
H 0.368 3.700 0.156
H -1.711 2.502 0.137
H -1.866 0.248 0.824
H -0.705 -1.331 2.339
H 0.908 -1.947 1.843
H -0.432 -3.908 -1.026
H 0.664 -4.109 0.361
H 0.919 -2.766 -0.738

Rotational constants (GHz): 2.660, 0.657, 0.615

Clc1ccc2sccc2c1CCN[C@@H]1CC[C@@H]2CCN[C@@H]21, C17H21ClN2S

42
C17H21ClN2S
Cl 0.749 -4.020 0.313
C 0.151 -2.801 1.396
C 0.932 -2.540 2.534
C 0.547 -1.578 3.441
C -0.644 -0.890 3.199
S -1.337 0.353 4.182
C -2.673 0.514 3.105
C -2.608 -0.329 2.042
C -1.434 -1.158 2.067
C -1.030 -2.130 1.121
C -1.837 -2.332 -0.131
C -1.660 -1.165 -1.102
N -0.291 -1.094 -1.588
C 0.028 0.193 -2.177
C 1.410 0.216 -2.821
C 1.655 1.703 -3.055
C 1.132 2.370 -1.773
C 2.186 2.494 -0.660
C 1.424 2.102 0.594
N 0.620 0.984 0.105
C 0.074 1.392 -1.193
H 1.844 -3.101 2.679
H 1.149 -1.368 4.313
H -3.447 1.231 3.322
H -3.365 -0.367 1.275
H -1.541 -3.255 -0.624
H -2.893 -2.418 0.131
H -2.326 -1.305 -1.957
H -1.976 -0.238 -0.602
H 0.345 -1.217 -0.805
H -0.721 0.407 -2.946
H 2.132 -0.185 -2.105
H 1.457 -0.391 -3.723
H 2.700 1.948 -3.245
H 1.077 2.035 -3.919
H 0.694 3.346 -1.978
H 2.989 1.776 -0.829
H 2.622 3.490 -0.606
H 0.811 2.944 0.943
H 2.067 1.782 1.413
H -0.108 0.724 0.759
H -0.904 1.874 -1.092

Rotational constants (GHz): 0.343, 0.219, 0.172

Clc1ccc2sccc2c1CCN[C@@H]1CC[C@H]2CCN[C@H]21, C17H21ClN2S

42
C17H21ClN2S
Cl 3.359 1.140 0.965
C 2.497 0.679 -0.472
C 2.844 -0.561 -1.033
C 2.204 -1.021 -2.164
C 1.222 -0.210 -2.736
S 0.287 -0.559 -4.149
C -0.550 0.942 -4.012
C -0.151 1.683 -2.946
C 0.880 1.036 -2.182
C 1.516 1.500 -1.007
C 1.070 2.787 -0.376
C -0.288 2.665 0.327
N -0.264 1.672 1.396
C -0.775 0.358 1.046
C -2.263 0.204 0.715
C -2.419 -1.315 0.732
C -1.594 -1.773 1.950
C -0.733 -3.024 1.721
C 0.620 -2.445 1.321
N 0.735 -1.307 2.231
C -0.562 -0.640 2.194
H 3.614 -1.151 -0.558
H 2.462 -1.979 -2.592
H -1.299 1.199 -4.742
H -0.565 2.651 -2.716
H 1.806 3.113 0.355
H 0.998 3.560 -1.145
H -0.526 3.638 0.758
H -1.068 2.445 -0.411
H -0.769 2.016 2.202
H -0.208 0.001 0.181
H -2.861 0.661 1.511
H -2.554 0.658 -0.232
H -1.984 -1.727 -0.183
H -3.455 -1.648 0.780
H -2.245 -1.897 2.813
H -1.155 -3.686 0.965
H -0.621 -3.584 2.649
H 1.446 -3.140 1.466
H 0.605 -2.152 0.261
H 1.481 -0.670 1.979
H -0.735 -0.118 3.139

Rotational constants (GHz): 0.329, 0.237, 0.206

O=C1C=C(Cl)C(=O)O1, C4HClO3

9
C4HClO3
O -1.149 -0.841 2.087
C -0.681 -0.407 1.086
C 0.678 -0.578 0.527
C 0.721 0.104 -0.618
Cl 1.980 0.301 -1.722
C -0.611 0.748 -0.845
O -0.968 1.437 -1.742
O -1.413 0.397 0.217
H 1.443 -1.160 1.011

Rotational constants (GHz): 3.464, 1.337, 0.965

O=C(O)/C=C(/O)CCl, C4H5ClO3

13
C4H5ClO3
O 1.661 -1.009 -0.372
C 0.943 -1.182 0.592
O 1.226 -2.113 1.528
C -0.280 -0.463 0.901
C -0.753 0.512 0.102
O -1.882 1.136 0.454
C -0.061 0.934 -1.176
Cl -0.945 2.240 -2.018
H 2.047 -2.532 1.243
H -0.820 -0.719 1.798
H -2.092 1.800 -0.218
H 0.017 0.099 -1.863
H 0.939 1.297 -0.971

Rotational constants (GHz): 3.991, 0.864, 0.713